## Computed geometry and vibrations (gas phase, Å, at the energy minimum)

### CN(/C=C/F)CCl, C4H7ClFN

14
CN(/C=C/F)CCl
N 0.5455 0.0314 0.1393
H 0.3555 -1.9780 -0.3581
F -1.3627 0.6108 -2.8935
H 0.1989 1.6292 -1.1838
Cl -0.7650 1.3196 2.1644
C -0.9061 -0.0276 -1.7981
H -0.9186 -1.3771 0.7293
C 0.7609 0.8982 1.2240
H 1.4152 0.4423 1.9575
H -1.2733 -1.0362 -1.7112
C -0.0691 0.6024 -0.9773
H 0.7240 -1.6491 1.3401
H 1.1490 1.8521 0.8860
C 0.1457 -1.3180 0.4814

Frequencies (harmonic, cm-1): 69, 130, 190, 208, 258, 295, 380, 462, 508, 564, 637, 782, 898, 920, 974, 1110, 1148, 1154, 1195, 1263, 1305, 1332, 1378, 1400, 1459, 1495, 1501, 1524, 1734, 3012, 3099, 3113, 3141, 3188, 3199, 3247
Zero-point energy: 69.0 kcal/mol
Entropy at 298.15 K (vibrations below 60 cm^-1 counted as 60): 368.4 J/(mol K)
Rotational constants (GHz): 3.624, 1.095, 0.959

### CN(/C=C\F)CCl, C4H7ClFN

14
CN(/C=C\F)CCl
H 1.6735 -0.7264 0.7529
C 0.5965 -1.9858 -0.4369
C 0.7277 -0.8495 0.2455
F -0.5089 -2.3331 -1.1258
C -1.3076 0.3136 -0.4767
H 1.1324 1.2488 1.6247
H -0.9765 0.4925 -1.5017
H -1.9166 1.1537 -0.1517
H 1.3719 -2.7317 -0.4739
Cl 1.2847 2.3131 -0.4791
H -1.9064 -0.5892 -0.4479
H -0.3793 2.0971 1.1811
N -0.1793 0.1908 0.4362
C 0.3878 1.4060 0.8533

Frequencies (harmonic, cm-1): 33, 103, 150, 174, 253, 327, 409, 450, 548, 629, 727, 769, 863, 886, 963, 1047, 1106, 1149, 1184, 1278, 1302, 1331, 1401, 1428, 1469, 1498, 1507, 1524, 1749, 3035, 3115, 3120, 3173, 3191, 3205, 3253
Zero-point energy: 69.1 kcal/mol
Entropy at 298.15 K (vibrations below 60 cm^-1 counted as 60): 371.7 J/(mol K)
Rotational constants (GHz): 4.338, 1.100, 1.037

### CN(C)C[C@](N)(C#N)C(F)F, C6H11F2N3

22
CN(C)C[C@](N)(C#N)C(F)F
C -0.0012 0.5577 1.2113
H -1.6189 0.5696 -0.1953
C 1.2309 -0.3008 1.5316
N 0.0811 -0.3331 -1.1153
H -1.0837 0.6912 -2.5693
F 0.8060 -1.5525 1.8517
H 0.6406 0.4979 -2.9444
H -1.1820 -1.7669 -2.0633
H 0.1368 1.6730 -1.7321
H -0.4527 1.1421 3.1125
C -0.0703 0.6885 -2.1428
C -0.1589 -1.6536 -1.6767
N -0.9131 0.6888 2.3334
C 0.4870 1.8979 0.8433
H 0.5347 -1.8241 -2.4979
F 1.8572 0.1965 2.6248
H -1.1661 -1.0188 0.4147
H 1.9353 -0.3691 0.7087
H -1.1912 -0.2348 2.6420
N 0.8817 2.9421 0.5443
H 0.0140 -2.4149 -0.9184
C -0.7671 -0.0769 0.0373

Frequencies (harmonic, cm-1): 38, 65, 97, 127, 153, 188, 239, 248, 264, 272, 276, 345, 362, 412, 456, 460, 476, 578, 587, 678, 810, 871, 882, 915, 1034, 1070, 1080, 1108, 1125, 1127, 1156, 1191, 1212, 1232, 1314, 1332, 1354, 1376, 1406, 1416, 1449, 1474, 1498, 1499, 1507, 1515, 1521, 1666, 2297, 2958, 2961, 3021, 3083, 3093, 3095, 3130, 3148, 3154, 3502, 3590
Zero-point energy: 112.2 kcal/mol
Entropy at 298.15 K (vibrations below 60 cm^-1 counted as 60): 452.5 J/(mol K)
Rotational constants (GHz): 1.381, 0.920, 0.699

### C[Si](C)(C)[C@H](COc1ccccc1)C(=O)O, C12H18O3Si

34
C[Si](C)(C)[C@H](COc1ccccc1)C(=O)O
H 0.7039 2.1746 3.8670
H -0.0853 -1.9407 -4.6208
C 2.3572 2.3421 1.0121
C -1.1551 0.0295 2.0415
Si 0.5410 2.1658 1.4001
H -0.7171 0.2516 -0.6720
C -0.1511 -2.4254 -3.6568
H -0.3839 -4.1011 -0.1936
H -0.3070 4.1577 0.2177
C -0.1423 -2.2655 -1.2570
H -0.2407 2.7809 -0.8775
C 0.1736 2.7680 3.1218
H 0.9045 -0.2122 1.8733
H 2.6018 1.9537 0.0227
H 2.6484 3.3935 1.0339
H -0.8909 2.7018 3.3488
H 0.0802 -0.5819 -2.5889
C -0.3270 -3.7978 -3.5805
H -0.3996 -4.3902 -4.4807
C 0.1218 0.3041 1.3143
O -1.2462 -0.3050 3.1945
C -0.0567 -1.6484 -2.5017
H 2.9694 1.8120 1.7427
C -0.3202 -3.6478 -1.1722
H -0.5476 -5.4743 -2.2519
C -0.4848 3.0836 0.1418
H 0.4789 3.8092 3.2352
H -3.0089 0.0633 1.8332
H -1.5488 2.9048 0.2994
C -0.4109 -4.4046 -2.3276
O -0.0607 -1.6089 -0.0668
C 0.1048 -0.1989 -0.1125
O -2.2476 0.2635 1.2748
H 1.0467 0.0430 -0.6144

Frequencies (harmonic, cm-1): 19, 27, 42, 52, 74, 105, 108, 142, 148, 162, 172, 177, 184, 205, 234, 243, 266, 292, 308, 419, 457, 507, 516, 569, 604, 605, 622, 634, 681, 691, 702, 705, 709, 750, 764, 773, 811, 830, 848, 855, 869, 873, 896, 900, 977, 996, 1013, 1022, 1043, 1068, 1103, 1120, 1146, 1171, 1194, 1209, 1271, 1278, 1292, 1294, 1302, 1330, 1340, 1360, 1374, 1424, 1456, 1456, 1460, 1468, 1470, 1476, 1491, 1514, 1536, 1636, 1653, 1804, 3015, 3028, 3028, 3031, 3068, 3083, 3108, 3110, 3114, 3115, 3118, 3120, 3183, 3190, 3204, 3211, 3219, 3775
Zero-point energy: 174.4 kcal/mol
Entropy at 298.15 K (vibrations below 60 cm^-1 counted as 60): 582.7 J/(mol K)
Rotational constants (GHz): 0.909, 0.233, 0.208

### NNC1CCCCCC1, C7H16N2

25
NNC1CCCCCC1
H 1.5621 0.0838 2.3173
H 2.4559 -1.1724 0.4636
H -2.9501 0.2650 -0.6063
H -1.0902 0.1157 -2.1345
H -1.4102 -1.4035 -1.3190
C -1.0095 0.2210 -0.0041
H 2.6475 -0.1570 -1.7954
H 3.1108 0.4501 0.4537
C 1.7696 0.0169 -1.1710
H 1.0543 1.3992 1.2837
H -0.1611 -1.4031 1.1340
H -2.8521 0.8076 2.0893
H -0.7876 -0.0817 2.0928
C 2.1963 -0.1238 0.2891
H 0.8662 -1.9173 -1.0499
C -0.2212 -0.3132 1.1889
H -0.7192 1.2769 -0.1401
H -2.3713 1.9932 1.0748
H 0.7645 -1.2054 -2.6365
N -2.9391 1.1514 1.1434
C 1.1657 0.3111 1.3257
N -2.4464 0.1459 0.2627
C -0.7593 -0.5253 -1.3129
H 1.4471 1.0421 -1.3762
C 0.6775 -0.9770 -1.5732

Frequencies (harmonic, cm-1): 76, 135, 169, 213, 266, 297, 318, 337, 371, 451, 460, 518, 543, 744, 796, 822, 846, 864, 894, 914, 942, 977, 1024, 1042, 1050, 1059, 1114, 1141, 1165, 1197, 1212, 1221, 1241, 1280, 1293, 1311, 1313, 1352, 1352, 1378, 1390, 1396, 1402, 1406, 1421, 1486, 1488, 1491, 1497, 1501, 1513, 1520, 1681, 2908, 3013, 3016, 3019, 3021, 3030, 3034, 3060, 3063, 3068, 3072, 3076, 3081, 3421, 3518, 3565
Zero-point energy: 147.0 kcal/mol
Entropy at 298.15 K (vibrations below 60 cm^-1 counted as 60): 388.7 J/(mol K)
Rotational constants (GHz): 2.683, 1.110, 0.867

### NNc1ccc2nnn(C(=O)Nc3ncnnc3S/C=N\O)c2c1, C11H10N10O2S

34
NNc1ccc2nnn(C(=O)Nc3ncnnc3S/C=N\O)c2c1
N -0.1169 -1.0337 -0.9275
C -1.0100 -2.9827 -0.5931
H -4.2229 -3.4364 3.5553
H -4.9900 -2.9284 2.1936
N 1.6792 2.1892 -3.4562
C -1.0074 -1.6747 -0.1039
C -1.8127 -3.9567 0.0006
C -1.7849 -1.2631 0.9692
O 3.3945 2.6019 2.9232
N -4.4921 -2.6217 3.0224
H 3.9980 4.0374 0.1174
N -3.3385 -1.8996 2.6726
N 1.1933 0.6008 -1.8795
H 3.8625 2.7229 3.7522
C 0.2552 0.3153 -0.9242
C 1.6087 1.8942 -2.1762
N 2.4192 4.3719 -2.8814
H -1.7701 -0.2441 1.3241
N -0.1476 -3.0665 -1.6691
H -3.4863 -0.9112 2.7847
H 1.3027 -0.0796 -2.6203
C 2.0950 3.4269 -3.7477
H -1.8183 -4.9720 -0.3663
H 2.1651 3.6919 -4.7923
C -2.5836 -2.2421 1.5601
C 3.5712 3.4109 0.8854
H -3.2129 -4.3077 1.5624
N 4.0913 3.4447 2.0475
N 2.3928 4.0531 -1.5856
O -0.2291 1.1034 -0.1505
N 0.3786 -1.9210 -1.8680
C -2.5906 -3.5743 1.0729
C 2.0308 2.8362 -1.2042
S 2.1760 2.4148 0.5024

Frequencies (harmonic, cm-1): 19, 24, 46, 53, 64, 71, 88, 113, 117, 125, 163, 188, 189, 214, 242, 257, 273, 305, 320, 352, 370, 388, 413, 440, 450, 459, 483, 512, 516, 540, 588, 601, 624, 637, 641, 648, 662, 699, 729, 749, 769, 792, 804, 821, 830, 844, 856, 863, 900, 921, 927, 938, 964, 968, 972, 1044, 1060, 1112, 1142, 1147, 1168, 1180, 1224, 1261, 1273, 1282, 1297, 1324, 1334, 1345, 1351, 1361, 1395, 1423, 1454, 1482, 1506, 1528, 1542, 1557, 1594, 1640, 1657, 1671, 1694, 1796, 3207, 3217, 3221, 3222, 3226, 3464, 3554, 3573, 3609, 3844
Zero-point energy: 149.4 kcal/mol
Entropy at 298.15 K (vibrations below 60 cm^-1 counted as 60): 632.4 J/(mol K)
Rotational constants (GHz): 0.362, 0.115, 0.096